## Enthalpies of homolysis (computed, gas phase, 298.15 K, from a machine-learned potential, ±0.5 kcal/mol)

### C#Cc1nc(OC(C)=O)c[nH]1

{"bond": "C-C", "radicals_formed": "[C]#C + CC(=O)Oc1c[nH][c]n1", "enthalpy_of_homolysis_kcal_per_mol": 143.7}
{"bond": "C-H", "radicals_formed": "[C]#Cc1nc(OC(C)=O)c[nH]1 + hydrogen atom ([H])", "enthalpy_of_homolysis_kcal_per_mol": 126.3}
{"bond": "C-H", "radicals_formed": "C#Cc1nc(OC(C)=O)[c][nH]1 + hydrogen atom ([H])", "enthalpy_of_homolysis_kcal_per_mol": 121.6}
{"bond": "C-O", "radicals_formed": "C#Cc1n[c]c[nH]1 + CC([O])=O", "enthalpy_of_homolysis_kcal_per_mol": 105.5}
{"bond": "C-H", "radicals_formed": "C#Cc1nc(OC([CH2])=O)c[nH]1 + hydrogen atom ([H])", "enthalpy_of_homolysis_kcal_per_mol": 98.1}
{"bond": "C-C", "radicals_formed": "C#Cc1nc(O[C]=O)c[nH]1 + methyl radical ([CH3])", "enthalpy_of_homolysis_kcal_per_mol": 95.3}
{"bond": "N-H", "radicals_formed": "C#CC1=NC(OC(C)=O)=C[N]1 + hydrogen atom ([H])", "enthalpy_of_homolysis_kcal_per_mol": 90.2}
{"bond": "C-O", "radicals_formed": "C#Cc1nc([O])c[nH]1 + acetyl radical (C[C]=O)", "enthalpy_of_homolysis_kcal_per_mol": 72.1}

### COCN(C)C(=O)CS(C)(=O)=O

{"bond": "C-H", "radicals_formed": "[CH2]S(=O)(=O)CC(=O)N(C)COC + hydrogen atom ([H])", "enthalpy_of_homolysis_kcal_per_mol": 104.9}
{"bond": "C-H", "radicals_formed": "COCN(C)C(=O)[CH]S(C)(=O)=O + hydrogen atom ([H])", "enthalpy_of_homolysis_kcal_per_mol": 101.4}
{"bond": "C-H", "radicals_formed": "[CH2]OCN(C)C(=O)CS(C)(=O)=O + hydrogen atom ([H])", "enthalpy_of_homolysis_kcal_per_mol": 97.7}
{"bond": "C-N", "radicals_formed": "C[N]COC + CS(=O)(=O)C[C]=O", "enthalpy_of_homolysis_kcal_per_mol": 96.4}
{"bond": "C-H", "radicals_formed": "CO[CH]N(C)C(=O)CS(C)(=O)=O + hydrogen atom ([H])", "enthalpy_of_homolysis_kcal_per_mol": 94.2}
{"bond": "C-N", "radicals_formed": "COC[N]C(=O)CS(C)(=O)=O + methyl radical ([CH3])", "enthalpy_of_homolysis_kcal_per_mol": 94.2}
{"bond": "C-H", "radicals_formed": "[CH2]N(COC)C(=O)CS(C)(=O)=O + hydrogen atom ([H])", "enthalpy_of_homolysis_kcal_per_mol": 93.5}
{"bond": "C-N", "radicals_formed": "[CH2]OC + C[N]C(=O)CS(C)(=O)=O", "enthalpy_of_homolysis_kcal_per_mol": 91.3}
{"bond": "C-C", "radicals_formed": "COCN(C)[C]=O + [CH2]S(C)(=O)=O", "enthalpy_of_homolysis_kcal_per_mol": 88.3}
{"bond": "C-O", "radicals_formed": "methyl radical ([CH3]) + CN(C[O])C(=O)CS(C)(=O)=O", "enthalpy_of_homolysis_kcal_per_mol": 84.7}
{"bond": "C-O", "radicals_formed": "methoxy radical (C[O]) + [CH2]N(C)C(=O)CS(C)(=O)=O", "enthalpy_of_homolysis_kcal_per_mol": 82.3}
{"bond": "C-S", "radicals_formed": "COCN(C)C(=O)C[S](=O)=O + methyl radical ([CH3])", "enthalpy_of_homolysis_kcal_per_mol": 74.4}
{"bond": "C-S", "radicals_formed": "[CH2]C(=O)N(C)COC + C[S](=O)=O", "enthalpy_of_homolysis_kcal_per_mol": 68.9}